## Calculated enthalpies of isomers of C8H15NOSi (gas phase, 298.15 K, from a machine-learned potential, ±0.2 kcal/mol)

isomer: ΔH relative to the lowest isomer listed (kcal/mol)
C[Si](C)(C)/C=C(\O)CCC#N: 0.0
C[Si](C)(C)/C=C(/O)CCC#N: 0.2